**Calculated electron affinities of radicals (isolated molecules, 298.15 K, ±0.02 eV)**

radical,anion,electron affinity (eV)
CC1CC[C](S(C)(=O)=O)CC1,CC1CC[C-](S(C)(=O)=O)CC1,1.836
[CH2]S(=O)(=O)C1CCC(C)CC1,[CH2-]S(=O)(=O)C1CCC(C)CC1,2.261
CSc1c(C(=O)[N]c2ncc(F)c(F)n2)ccc2ncccc12,CSc1c(C(=O)[N-]c2ncc(F)c(F)n2)ccc2ncccc12,3.552
CN(C)c1cc([O])no1,CN(C)c1cc([O-])no1,2.445